# Calculated tautomeric equilibria (isolated molecules, 298.15 K, machine-learned potential, ±1.9 kJ/mol)

tautomer A,tautomer B,ΔH (A to B) (kJ/mol),ΔG (A to B) (kJ/mol),B at equilibrium (%)
CC(O)C(=O)Cl,CC(=O)C(O)Cl,11,11,1
CC(O)=C(O)Cl,CC(=O)C(O)Cl,-54,-55,>99
C=C(O)C(O)Cl,CC(=O)C(O)Cl,-56,-60,>99
COCNC=CC(=O)OC,COCN=CCC(=O)OC,31,29,<1
O=CN1CCC(F)C=C1O,O=CN1CCC(F)CC1=O,-58,-61,>99
OC(CCl)=NCc1ccncc1,O=C(CCl)NCc1ccncc1,-64,-65,>99
OC(=CCl)NCc1ccncc1,O=C(CCl)NCc1ccncc1,-95,-97,>99
NCNC(O)=CC(F)(F)F,NCNC(=O)CC(F)(F)F,-86,-89,>99
NCN=C(O)CC(F)(F)F,NCNC(=O)CC(F)(F)F,-49,-51,>99
CS(=O)(=O)c1c[nH]c(=O)cn1,CS(=O)(=O)c1cnc(O)cn1,5,5,13